## Electron affinities of radicals, calculated (isolated molecules, 298.15 K, ±3 kJ/mol)

{"radical": "CCN1CSCC2CCCC21[N]CC1CNc2[nH]nnc21", "anion": "CCN1CSCC2CCCC21[N-]CC1CNc2[nH]nnc21", "electron_affinity_kj_per_mol": 195}
{"radical": "CCN1CSCC2CCCC21NCC1C[N]c2[nH]nnc21", "anion": "CCN1CSCC2CCCC21NCC1C[N-]c2[nH]nnc21", "electron_affinity_kj_per_mol": 193}
{"radical": "CCN1CSCC2CCCC21NCC1CNC2=C1N=N[N]2", "anion": "CCN1CSCC2CCCC21NCC1CNc2[n-]nnc21", "electron_affinity_kj_per_mol": 266}
{"radical": "[CH2]C(=O)CCOS(C)(=O)=O", "anion": "[CH2-]C(=O)CCOS(C)(=O)=O", "electron_affinity_kj_per_mol": 248}
{"radical": "[CH2]S(=O)(=O)OCCC(C)=O", "anion": "[CH2-]S(=O)(=O)OCCC(C)=O", "electron_affinity_kj_per_mol": 249}